## Conformers of NC(=O)c1cc(CCC[C@H]2CCCNC2)nnc1Cc1cnon1 (computed, gas phase, atoms numbered as in the SMILES, hydrogens last, ±0.4 kJ/mol)

| conformer | shape | relative energy (kJ/mol) |
| --- | --- | --- |
| 1 | H25-N1-C2-O3 -160°; N1-C2-C4-C5 56°; C5-C6-C7-C8 -52°; C6-C7-C8-C9 -58°; C7-C8-C9-C10 149°; C9 on C10 axial; hydrogen bond N1-H···N14 1.97 Å | 0.00 |
| 2 | H25-N1-C2-O3 168°; N1-C2-C4-C5 140°; C5-C6-C7-C8 -100°; C6-C7-C8-C9 55°; C7-C8-C9-C10 -92°; C9 on C10 axial; hydrogen bond N1-H···N24 2.11 Å | 25.71 |
| 3 | H25-N1-C2-O3 5°; N1-C2-C4-C5 145°; C5-C6-C7-C8 -74°; C6-C7-C8-C9 -62°; C7-C8-C9-C10 -91°; C9 on C10 equatorial; hydrogen bond N1-H···N24 2.12 Å | 27.09 |
| 4 | H25-N1-C2-O3 11°; N1-C2-C4-C5 -51°; C5-C6-C7-C8 -74°; C6-C7-C8-C9 -57°; C7-C8-C9-C10 -57°; C9 on C10 equatorial | 27.30 |
| 5 | H25-N1-C2-O3 5°; N1-C2-C4-C5 -43°; C5-C6-C7-C8 -74°; C6-C7-C8-C9 -62°; C7-C8-C9-C10 -176°; C9 on C10 equatorial | 30.66 |